Calculated electron affinities of radicals (isolated molecules, 298.15 K, machine-learned potential, ±0.6 kcal/mol)

{"radical": "CN(C)CC(O)C[CH]C(=O)O", "anion": "CN(C)CC(O)C[CH-]C(=O)O", "electron_affinity_kcal_per_mol": 48.6}
{"radical": "[CH2]C(=O)c1ccc(OC(C)=O)cn1", "anion": "[CH2-]C(=O)c1ccc(OC(C)=O)cn1", "electron_affinity_kcal_per_mol": 49.2}
{"radical": "[CH2]S(=O)(=O)c1ccc2c(CC)c[nH]c2c1", "anion": "[CH2-]S(=O)(=O)c1ccc2c(CC)c[nH]c2c1", "electron_affinity_kcal_per_mol": 51.5}
{"radical": "[CH2]C(=O)Oc1ccc(C(C)=O)nc1", "anion": "[CH2-]C(=O)Oc1ccc(C(C)=O)nc1", "electron_affinity_kcal_per_mol": 60.0}
{"radical": "CCC1=C[N]c2cc(S(C)(=O)=O)ccc21", "anion": "CCc1c[n-]c2cc(S(C)(=O)=O)ccc12", "electron_affinity_kcal_per_mol": 68.8}
{"radical": "CN(C)C[N]S(=O)(=O)c1cccc(C2CC2)c1", "anion": "CN(C)C[N-]S(=O)(=O)c1cccc(C2CC2)c1", "electron_affinity_kcal_per_mol": 74.0}
{"radical": "CN(C)CC(O)CCC([O])=O", "anion": "CN(C)CC(O)CCC(=O)[O-]", "electron_affinity_kcal_per_mol": 86.2}
{"radical": "O=C([N]C[N+](=O)[O-])OCF", "anion": "O=C([N-]C[N+](=O)[O-])OCF", "electron_affinity_kcal_per_mol": 89.2}